**Proton affinities (computed, gas phase, 298.15 K, ±0.02 eV)**

O=C(O)C1CCC2CSCOC21

| ion formed | atom | proton affinity (eV) |
| --- | --- | --- |
| OC(=[OH+])C1CCC2CSCOC21 | O | 9.045 |
| O=C(O)C1CCC2CSC[OH+]C21 | O | 8.960 |
| O=C(O)C1CCC2C[SH+]COC21 | S | 8.706 |

O=C(O)C1CCCC2CCc3ccccc3C21

| ion formed | atom | proton affinity (eV) |
| --- | --- | --- |
| OC(=[OH+])C1CCCC2CCc3ccccc3C21 | O | 8.831 |

O=C(O)C1CCCC2CSCCC2N1

| ion formed | atom | proton affinity (eV) |
| --- | --- | --- |
| O=C(O)C1CCCC2CSCCC2[NH2+]1 | N | 9.847 |
| O=C(O)C1CCCC2C[SH+]CCC2N1 | S | 8.954 |

O=C(O)C1CCCCC(CCc2ncccn2)C1

| ion formed | atom | proton affinity (eV) |
| --- | --- | --- |
| O=C(O)C1CCCCC(CCc2nccc[nH+]2)C1 | N | 10.126 |

O=C(O)C1CCCCC2CCCOC21

| ion formed | atom | proton affinity (eV) |
| --- | --- | --- |
| O=C(O)C1CCCCC2CCC[OH+]C21 | O | 9.202 |
| OC(=[OH+])C1CCCCC2CCCOC21 | O | 9.053 |

O=C(O)C1CCCCCC2NCCC21F

| ion formed | atom | proton affinity (eV) |
| --- | --- | --- |
| O=C(O)C1CCCCCC2[NH2+]CCC21F | N | 10.177 |

O=C(O)C1CCCCCNC1

| ion formed | atom | proton affinity (eV) |
| --- | --- | --- |
| O=C(O)C1CCCCC[NH2+]C1 | N | 10.198 |

O=C(O)C1CCCN1

| ion formed | atom | proton affinity (eV) |
| --- | --- | --- |
| O=C(O)C1CCC[NH2+]1 | N | 9.748 |

O=C(O)C1CCCNC1

| ion formed | atom | proton affinity (eV) |
| --- | --- | --- |
| O=C(O)C1CCC[NH2+]C1 | N | 10.043 |

O=C(O)C1CCCOC1

| ion formed | atom | proton affinity (eV) |
| --- | --- | --- |
| OC(=[OH+])C1CCCOC1 | O | 8.934 |
| O=C(O)C1CCC[OH+]C1 | O | 8.460 |

O=C(O)C1CCCS1

| ion formed | atom | proton affinity (eV) |
| --- | --- | --- |
| O=C(O)C1CCC[SH+]1 | S | 8.761 |
| OC(=[OH+])C1CCCS1 | O | 8.676 |

O=C(O)C1CCCc2onnc2C1F

| ion formed | atom | proton affinity (eV) |
| --- | --- | --- |
| O=C(O)C1CCCc2on[nH+]c2C1F | N | 8.801 |
| O=C(O)C1CCCc2o[nH+]nc2C1F | N | 8.463 |
| OC(=[OH+])C1CCCc2onnc2C1F | O | 8.384 |